Bond lengths and angles, computed (gas phase, atoms numbered as in the SMILES, hydrogens last)

**C=C[C@H](OC(=O)CCc1ccccc1)C1CCC1**

| bond | length (Å) |
| --- | --- |
| C1=C2 | 1.330 |
| C2-C3 | 1.496 |
| C3-O4 | 1.438 |
| O4-C5 | 1.344 |
| C5=O6 | 1.205 |
| C5-C7 | 1.508 |
| C7-C8 | 1.529 |
| C8-C9 | 1.507 |
| C9:C10 | 1.393 |
| C10:C11 | 1.392 |
| C11:C12 | 1.390 |
| C12:C13 | 1.392 |
| C13:C14 | 1.389 |
| C3-C15 | 1.518 |
| C15-C16 | 1.544 |
| C16-C17 | 1.546 |
| C17-C18 | 1.544 |
| C14:C9 | 1.397 |
| C18-C15 | 1.544 |
| C1-H19 | 1.080 |
| C1-H20 | 1.080 |
| C2-H21 | 1.084 |
| C3-H22 | 1.091 |
| C7-H23 | 1.088 |
| C7-H24 | 1.092 |
| C8-H25 | 1.089 |
| C8-H26 | 1.091 |
| C10-H27 | 1.082 |
| C11-H28 | 1.081 |
| C12-H29 | 1.081 |
| C13-H30 | 1.081 |
| C14-H31 | 1.083 |
| C15-H32 | 1.093 |
| C16-H33 | 1.090 |
| C16-H34 | 1.088 |
| C17-H35 | 1.087 |
| C17-H36 | 1.089 |
| C18-H37 | 1.089 |
| C18-H38 | 1.088 |

| angle | value (degrees) |
| --- | --- |
| C1-C2-C3 | 125.8 |
| C2-C3-O4 | 108.8 |
| C2-C3-C15 | 111.1 |
| O4-C3-C15 | 109.3 |
| C3-O4-C5 | 117.3 |
| O4-C5-O6 | 124.7 |
| O4-C5-C7 | 111.0 |
| O6-C5-C7 | 124.2 |
| C5-C7-C8 | 111.0 |
| C7-C8-C9 | 111.9 |
| C8-C9-C10 | 120.9 |
| C8-C9-C14 | 120.5 |
| C10-C9-C14 | 118.6 |
| C9-C10-C11 | 120.8 |

**C=C[C@H](OC(=O)CCl)[N+](=O)[O-]**

| bond | length (Å) |
| --- | --- |
| C1=C2 | 1.329 |
| C2-C3 | 1.493 |
| C3-O4 | 1.389 |
| O4-C5 | 1.357 |
| C5=O6 | 1.197 |
| C5-C7 | 1.504 |
| C7-Cl8 | 1.775 |
| C3-N9 | 1.533 |
| N9=O10 | 1.213 |
| N9-O11 | 1.218 |
| C1-H12 | 1.080 |
| C1-H13 | 1.079 |
| C2-H14 | 1.081 |
| C3-H15 | 1.088 |
| C7-H16 | 1.087 |
| C7-H17 | 1.083 |

| angle | value (degrees) |
| --- | --- |
| C1-C2-C3 | 123.2 |
| C2-C3-O4 | 110.7 |
| C2-C3-N9 | 108.3 |
| O4-C3-N9 | 109.1 |
| C3-O4-C5 | 115.3 |
| O4-C5-O6 | 124.0 |
| O4-C5-C7 | 111.0 |
| O6-C5-C7 | 125.0 |
| C5-C7-Cl8 | 111.4 |
| C3-N9-O10 | 118.7 |
| C3-N9-O11 | 114.5 |
| O10-N9-O11 | 126.8 |

**C=C[C@H](OC(=O)CF)c1ccc(OC)cc1**

| bond | length (Å) |
| --- | --- |
| C1=C2 | 1.330 |
| C2-C3 | 1.497 |
| C3-O4 | 1.450 |
| O4-C5 | 1.328 |
| C5=O6 | 1.205 |
| C5-C7 | 1.512 |
| C7-F8 | 1.372 |
| C3-C9 | 1.507 |
| C9:C10 | 1.387 |
| C10:C11 | 1.395 |
| C11:C12 | 1.391 |
| C12-O13 | 1.358 |
| O13-C14 | 1.414 |
| C12:C15 | 1.398 |
| C15:C16 | 1.381 |
| C16:C9 | 1.399 |
| C1-H17 | 1.080 |
| C1-H18 | 1.080 |
| C2-H19 | 1.083 |
| C3-H20 | 1.091 |
| C7-H21 | 1.089 |
| C7-H22 | 1.088 |
| C10-H23 | 1.082 |
| C11-H24 | 1.079 |
| C14-H25 | 1.091 |
| C14-H26 | 1.085 |
| C14-H27 | 1.091 |
| C15-H28 | 1.080 |
| C16-H29 | 1.082 |

| angle | value (degrees) |
| --- | --- |
| C1-C2-C3 | 125.5 |
| C2-C3-O4 | 107.4 |
| C2-C3-C9 | 112.9 |
| O4-C3-C9 | 109.9 |
| C3-O4-C5 | 115.7 |
| O4-C5-O6 | 126.1 |
| O4-C5-C7 | 112.9 |
| O6-C5-C7 | 121.0 |
| C5-C7-F8 | 113.1 |
| C3-C9-C10 | 120.6 |
| C3-C9-C16 | 120.6 |
| C10-C9-C16 | 118.8 |
| C9-C10-C11 | 121.2 |
| C10-C11-C12 | 119.3 |

**C=C[C@H](OC(=O)CN(C)C)[N+](=O)[O-]**

| bond | length (Å) |
| --- | --- |
| C1=C2 | 1.329 |
| C2-C3 | 1.488 |
| C3-O4 | 1.393 |
| O4-C5 | 1.371 |
| C5=O6 | 1.198 |
| C5-C7 | 1.516 |
| C7-N8 | 1.435 |
| N8-C9 | 1.454 |
| N8-C10 | 1.453 |
| C3-N11 | 1.536 |
| N11=O12 | 1.215 |
| N11-O13 | 1.216 |
| C1-H14 | 1.081 |
| C1-H15 | 1.079 |
| C2-H16 | 1.082 |
| C3-H17 | 1.086 |
| C7-H18 | 1.092 |
| C7-H19 | 1.092 |
| C9-H20 | 1.089 |
| C9-H21 | 1.095 |
| C9-H22 | 1.089 |
| C10-H23 | 1.089 |
| C10-H24 | 1.095 |
| C10-H25 | 1.090 |

| angle | value (degrees) |
| --- | --- |
| C1-C2-C3 | 122.0 |
| C2-C3-O4 | 109.0 |
| C2-C3-N11 | 108.6 |
| O4-C3-N11 | 108.9 |
| C3-O4-C5 | 114.8 |
| O4-C5-O6 | 122.4 |
| O4-C5-C7 | 109.7 |
| O6-C5-C7 | 127.8 |
| C5-C7-N8 | 116.7 |
| C7-N8-C9 | 113.5 |
| C7-N8-C10 | 113.8 |
| C9-N8-C10 | 112.4 |
| C3-N11-O12 | 118.4 |
| C3-N11-O13 | 114.9 |

**C=C[C@H](OC(=O)CN(C)C)c1ccc(C#N)cc1**

| bond | length (Å) |
| --- | --- |
| C1=C2 | 1.331 |
| C2-C3 | 1.498 |
| C3-O4 | 1.437 |
| O4-C5 | 1.341 |
| C5=O6 | 1.204 |
| C5-C7 | 1.512 |
| C7-N8 | 1.447 |
| N8-C9 | 1.452 |
| N8-C10 | 1.453 |
| C3-C11 | 1.511 |
| C11:C12 | 1.391 |
| C12:C13 | 1.389 |
| C13:C14 | 1.395 |
| C14-C15 | 1.435 |
| C15#N16 | 1.158 |
| C14:C17 | 1.398 |
| C17:C18 | 1.385 |
| C18:C11 | 1.395 |
| C1-H19 | 1.080 |
| C1-H20 | 1.080 |
| C2-H21 | 1.084 |
| C3-H22 | 1.091 |
| C7-H23 | 1.092 |
| C7-H24 | 1.099 |
| C9-H25 | 1.101 |
| C9-H26 | 1.089 |
| C9-H27 | 1.088 |
| C10-H28 | 1.089 |
| C10-H29 | 1.088 |
| C10-H30 | 1.101 |
| C12-H31 | 1.081 |
| C13-H32 | 1.080 |
| C17-H33 | 1.080 |
| C18-H34 | 1.081 |

| angle | value (degrees) |
| --- | --- |
| C1-C2-C3 | 124.9 |
| C2-C3-O4 | 107.6 |
| C2-C3-C11 | 112.2 |
| O4-C3-C11 | 109.5 |
| C3-O4-C5 | 115.8 |
| O4-C5-O6 | 124.2 |
| O4-C5-C7 | 111.9 |
| O6-C5-C7 | 123.9 |
| C5-C7-N8 | 113.9 |
| C7-N8-C9 | 109.8 |
| C7-N8-C10 | 110.6 |
| C9-N8-C10 | 110.5 |
| C3-C11-C12 | 120.6 |
| C3-C11-C18 | 119.7 |